## Computed geometry (gas phase, Å, at the energy minimum)

19
C5H10BO2P
H 1.7185 -1.3797 2.0951
O -1.1754 -0.6925 -2.2240
B -0.0519 -0.0309 -2.6310
H 0.8777 -1.2050 0.5378
H 1.5253 1.5746 -2.1118
H 2.2905 -0.2011 0.9128
H -0.0358 -0.9914 -4.3071
H -1.4776 -0.3926 -1.3638
C 0.6525 1.0430 -1.7484
C -0.2828 1.4757 0.6591
O 0.4795 -0.3252 -3.8473
C 1.4019 -0.6704 1.3309
H -1.0327 2.2406 0.8336
P 0.3474 0.5947 2.1300
H -1.4366 -1.0314 1.6422
C -1.1324 -0.4330 2.5017
C 0.1945 1.3089 -0.5469
H -1.9586 0.2109 2.8005
H -0.9041 -1.0954 3.3366

Structure: CP(C)C=C=CB(O)O

18
C6H9O2P
C 0.8991 -1.1349 0.1591
C -1.3129 0.1486 -1.3572
H 0.2962 -3.0620 0.7187
H 0.1935 2.3451 -0.2402
H 1.5168 2.6480 -1.3870
H -0.5074 -0.2216 3.4347
H -1.5092 -0.9069 -1.5368
H -1.4361 0.3598 -0.2945
C 0.3593 -2.0137 0.9743
H 2.4361 -0.0285 -0.6610
O -0.6686 -2.4447 3.0624
P 0.3655 0.5817 -1.9460
C 1.3761 -0.2586 -0.6766
C 0.4921 2.2930 -1.2868
H -2.0355 0.7299 -1.9289
C -0.1921 -1.6510 2.2906
H -0.1482 2.9448 -1.8805
O -0.1247 -0.3289 2.5555

Structure: CP(C)C=C=CC(=O)O

18
C6H8F3P
C 0.9788 0.3831 0.9213
F -1.6794 0.2079 3.0127
C 1.4351 0.3788 -0.2991
H -0.3425 -0.4540 -3.4913
H -1.1414 -0.9846 -0.3424
P 1.0066 -0.8949 -1.5361
C 0.4792 0.3361 2.1296
H -0.0430 -2.2896 0.1511
H 0.7807 0.8702 -3.1938
H 0.9504 -0.2144 2.9325
C -0.4020 -1.7049 -0.6939
H -0.8708 -2.3872 -1.4025
H 2.1471 1.1392 -0.6021
F -0.5589 1.9962 3.4176
F -1.3499 1.6489 1.4434
C 0.0906 0.1767 -2.7154
H -0.7018 0.7389 -2.2218
C -0.7787 1.0538 2.4904

Structure: CP(C)C=C=CC(F)(F)F

22
C8H13P
H -0.4308 0.4837 3.0543
C -1.1248 0.4519 -1.9263
C 1.5364 -1.1797 0.2969
C -0.3631 -2.3566 1.9543
H 2.1579 1.6114 -1.3120
H 0.7370 1.2599 1.9819
H -1.7154 0.1934 -2.7912
H -0.9572 2.1472 -0.5029
H -1.0846 -2.0884 1.1819
H 0.4035 1.4379 -3.1725
C 0.0641 0.4104 2.0862
H 0.0326 -3.3494 1.7438
H -0.8657 -2.3937 2.9205
C 1.4566 -0.1601 -0.5187
H -1.1447 -0.2732 -1.1256
C 0.1645 1.1785 -2.1500
C 1.3457 0.8919 -1.2930
H -1.5312 2.6282 -2.1675
P 1.0224 -1.1494 2.0455
C -1.0173 1.9045 -1.5535
H 1.9992 -2.1004 -0.0466
H -0.6852 0.4520 1.2945

Structure: CP(C)C=C=CC1CC1

22
C7H13OP
C 0.4989 -0.5583 2.9340
P 0.3025 0.7665 -1.5534
O 1.7653 -1.4953 1.0655
C 0.7071 -1.7206 1.9796
H 0.3272 -0.7348 -3.4565
C -0.2063 -0.7195 -2.5064
H 0.0783 1.6316 2.7826
H 0.9855 -2.6099 2.5411
C 0.0017 0.6921 2.2479
H 0.0206 2.1303 -3.5367
H 1.5806 -0.6860 0.5790
H -1.5509 1.8352 -2.7666
H -0.2256 -1.9373 1.4487
C -0.4996 2.0602 -2.5817
H 1.4456 -0.3329 3.4276
H -1.2796 -0.7323 -2.7021
C -0.9135 0.6512 -0.2022
H 0.0688 -1.6133 -1.9483
H -1.9672 0.5039 -0.4300
H -0.4232 3.0231 -2.0799
C -0.5088 0.6985 1.0427
H -0.2074 -0.8520 3.7152

Structure: CP(C)C=C=CCCO

28
C12H15P
H -0.1900 2.5701 -1.6579
C 0.0398 -1.3442 -1.7370
H 0.0938 1.9578 3.0085
P 0.3137 2.8295 0.7765
H 2.5392 2.1337 1.4453
H 2.0070 -1.5531 -2.5631
C -1.5088 1.3118 -0.6813
C -2.2203 -1.0797 -0.6618
H -0.4007 -1.0234 -2.6726
H 1.6110 -2.4721 1.5999
C -0.5299 2.1776 -0.7041
H 1.7647 0.8688 0.4563
C -0.1821 -1.8564 0.5950
H 3.0240 -2.2747 -0.4243
H -1.4823 2.0669 2.2204
C -2.4610 0.4153 -0.6163
C 1.9144 1.9432 0.5724
C 1.1756 -2.1540 0.6627
H -0.3912 0.7238 1.8207
H -2.7506 -1.5421 0.1731
H 2.4351 2.3285 -0.3039
H -3.4921 0.7444 -0.5414
C -0.7652 -1.4490 -0.6028
C -0.4414 1.7826 2.0755
C 1.9692 -2.0440 -0.4732
H -2.6711 -1.4793 -1.5738
H -0.7974 -1.9431 1.4820
C 1.3966 -1.6389 -1.6750

Structure: CP(C)C=C=CCc1ccccc1